Electron affinities of radicals (calculated, gas phase, 298.15 K, machine-learned potential, ±0.02 eV)

| radical | anion | electron affinity (eV) |
| --- | --- | --- |
| O=C[CH]NCC1CC1 | O=C[CH-]NCC1CC1 | 1.152 |
| O=C[CH]NCF | O=C[CH-]NCF | 1.404 |
| O=CC[N]CC1CC1 | O=CC[N-]CC1CC1 | 1.420 |
| O=C(O)[CH]NCS | O=C(O)[CH-]NCS | 1.492 |
| O=C[CH]NCC(F)(F)F | O=C[CH-]NCC(F)(F)F | 1.526 |
| O=C[CH]NC[N+](=O)[O-] | O=C[CH-]NC[N+](=O)[O-] | 1.769 |
| O=CC[N]CC(F)(F)F | O=CC[N-]CC(F)(F)F | 1.947 |
| O=C(O)CNC[S] | O=C(O)CNC[S-] | 2.639 |